# Calculated conformers of CS(=O)(=O)c1ccccc1OC(=O)c1cn[nH]n1 (gas phase, atoms numbered as in the SMILES, hydrogens last, ±0.4 kJ/mol)

| conformer | shape | ΔE (kJ/mol) |
| --- | --- | --- |
| 1 | C1-S2-C5-C6 116°; C9-C10-O11-C12 85°; C10-O11-C12-O13 -14°; O11-C12-C14-C15 178° | 0.0 |
| 2 | C1-S2-C5-C6 82°; C9-C10-O11-C12 -114°; C10-O11-C12-O13 9°; O11-C12-C14-C15 14° | 4.8 |
| 3 | C1-S2-C5-C6 82°; C9-C10-O11-C12 -115°; C10-O11-C12-O13 6°; O11-C12-C14-C15 178° | 5.5 |
| 4 | C1-S2-C5-C6 111°; C9-C10-O11-C12 80°; C10-O11-C12-O13 -10°; O11-C12-C14-C15 -8° | 8.6 |